Conformers (computed, isolated molecules, atoms numbered as in the SMILES, hydrogens last, from a machine-learned potential, ±0.4 kJ/mol)

CC(=O)N/C=N/Cc1ccc(Cl)cc1:

conformer	shape	relative energy (kJ/mol)
1	C1-C2-N4-C5 178°; C2-N4-C5-N6 -180°; C5-N6-C7-C8 123°; N6-C7-C8-C9 -156°	0.00
2	C1-C2-N4-C5 -178°; C2-N4-C5-N6 -180°; C5-N6-C7-C8 120°; N6-C7-C8-C9 -123°	0.02
3	C1-C2-N4-C5 0°; C2-N4-C5-N6 -180°; C5-N6-C7-C8 -121°; N6-C7-C8-C9 -43°	6.91
4	C1-C2-N4-C5 0°; C2-N4-C5-N6 180°; C5-N6-C7-C8 -120°; N6-C7-C8-C9 133°	6.99

CC(=O)N/C=N\Cc1ccc(Cl)cc1:

conformer	shape	relative energy (kJ/mol)
1	C1-C2-N4-C5 -175°; C2-N4-C5-N6 -180°; C5-N6-C7-C8 -67°; N6-C7-C8-C9 144°	0.00
2	C1-C2-N4-C5 -172°; C2-N4-C5-N6 -179°; C5-N6-C7-C8 -69°; N6-C7-C8-C9 147°	0.04
3	C1-C2-N4-C5 -177°; C2-N4-C5-N6 -179°; C5-N6-C7-C8 -68°; N6-C7-C8-C9 145°	0.40
4	C1-C2-N4-C5 -178°; C2-N4-C5-N6 -180°; C5-N6-C7-C8 177°; N6-C7-C8-C9 -175°	2.73
5	C1-C2-N4-C5 1°; C2-N4-C5-N6 180°; C5-N6-C7-C8 -180°; N6-C7-C8-C9 -1°	4.67

CC(=O)N/C=N/Cc1cccs1:

conformer	shape	relative energy (kJ/mol)
1	C1-C2-N4-C5 179°; C2-N4-C5-N6 -180°; C5-N6-C7-C8 -119°; N6-C7-C8-C9 136°	0.00
2	C1-C2-N4-C5 177°; C2-N4-C5-N6 -180°; C5-N6-C7-C8 -117°; N6-C7-C8-C9 -128°	0.41
3	C1-C2-N4-C5 179°; C2-N4-C5-N6 -180°; C5-N6-C7-C8 114°; N6-C7-C8-C9 131°	0.50
4	C1-C2-N4-C5 179°; C2-N4-C5-N6 -179°; C5-N6-C7-C8 -116°; N6-C7-C8-C9 -110°	1.14
5	C1-C2-N4-C5 1°; C2-N4-C5-N6 178°; C5-N6-C7-C8 -115°; N6-C7-C8-C9 -62°	10.07

CC(=O)NC/N=C\C(=O)O:

conformer	shape	relative energy (kJ/mol)
1	C1-C2-N4-C5 -174°; C2-N4-C5-N6 73°; N4-C5-N6-C7 -121°; N6-C7-C8-O9 -123°; C7-C8-O10-H18 -2°; hydrogen bond O10-H···O3 1.67 Å	0.00
2	C1-C2-N4-C5 -174°; C2-N4-C5-N6 76°; N4-C5-N6-C7 -110°; N6-C7-C8-O9 -39°; C7-C8-O10-H18 -178°	15.88
3	C1-C2-N4-C5 177°; C2-N4-C5-N6 -153°; N4-C5-N6-C7 176°; N6-C7-C8-O9 5°; C7-C8-O10-H18 180°	17.97
4	C1-C2-N4-C5 178°; C2-N4-C5-N6 -97°; N4-C5-N6-C7 -79°; N6-C7-C8-O9 22°; C7-C8-O10-H18 -180°; hydrogen bond N4-H···O9 2.22 Å	18.20
5	C1-C2-N4-C5 171°; C2-N4-C5-N6 -115°; N4-C5-N6-C7 67°; N6-C7-C8-O9 -108°; C7-C8-O10-H18 -166°	25.92